A relaxed molecule: computed positions (Å); atoms in the order of the SMILES, hydrogens last

# CO/C(CCC(=O)O)=N/CF

Bonds of each atom but hydrogen, with their lengths:
C1: O2 1.428, H12 1.085, H13 1.087, H14 1.087
O2: C1 1.428, C3 1.341
C3: O2 1.341, C4 1.505, N9 1.271
C4: C3 1.505, C5 1.518, H15 1.087, H16 1.090
C5: C4 1.518, C6 1.503, H17 1.088, H18 1.090
C6: C5 1.503, O7 1.204, O8 1.347
O7: C6 1.204
O8: C6 1.347, H19 0.965
N9: C3 1.271, C10 1.426
C10: N9 1.426, F11 1.396, H20 1.092, H21 1.086
F11: C10 1.396

Angles: C1–O2–C3 116°, O2–C3–C4 111°, O2–C3–N9 120°, C4–C3–N9 128°, C3–C4–C5 113°, C4–C5–C6 112°, C5–C6–O7 125°, C5–C6–O8 112°, O7–C6–O8 123°, C3–N9–C10 118°, N9–C10–F11 112°

C3=N9 E: O2 and C10 on opposite sides

21
CO/C(CCC(=O)O)=N/CF
C -0.945 1.586 1.912
O -1.027 0.816 0.712
C -0.256 -0.281 0.670
C -0.405 -1.004 -0.642
C -0.667 -0.076 -1.815
C 0.464 0.892 -2.020
O 1.509 0.879 -1.423
O 0.184 1.798 -2.976
N 0.451 -0.604 1.675
C 1.281 -1.758 1.568
F 0.546 -2.907 1.270
H -1.617 2.424 1.761
H 0.074 1.929 2.069
H -1.251 0.988 2.767
H 0.492 -1.591 -0.820
H -1.227 -1.713 -0.543
H -1.584 0.495 -1.687
H -0.777 -0.649 -2.736
H 0.961 2.365 -3.049
H 2.031 -1.645 0.783
H 1.762 -1.942 2.524